Proton affinities, computed (isolated molecules, 298.15 K, ±2 kJ/mol)

**CCC1CC(C(=O)O)CCC1S(C)(=O)=O**

| ion formed | atom | proton affinity (kJ/mol) |
| --- | --- | --- |
| CCC1CC(C(=O)O)CCC1S(C)(=O)=[OH+] | O | 838 |

**NCCc1nnc([N+](=O)[O-])[nH]1**

| ion formed | atom | proton affinity (kJ/mol) |
| --- | --- | --- |
| [NH3+]CCc1nnc([N+](=O)[O-])[nH]1 | N | 911 |
| NCCc1[nH]c([N+](=O)[O-])n[nH+]1 | N | 910 |
| NCCc1n[nH+]c([N+](=O)[O-])[nH]1 | N | 906 |